Isomers, calculated (isolated molecules, 298.15 K):

**C10H20N4O5S (±0.9 kcal/mol)**

isomer,enthalpy above the lowest of these (kcal/mol)
C#CO[C@@H](O)C[C@@]1(S(N)(=O)=O)C[C@@H](NN)[C@H](CN)CO1,7.6
CN[C@@]12CCC[C@](NO)(S(N)(=O)=O)[C@H]1O[C@@H](/C=N/O)C2,0.0

**C9H7N3O (±0.2 kcal/mol)**

isomer,enthalpy above the lowest of these (kcal/mol)
N#C[C@@H]1NC(=O)[C@@H]1c1ccncc1,0.7
N#C[C@@H]1NC(=O)[C@H]1c1ccncc1,0.0

**C14H10ClFO (±0.3 kcal/mol)**

isomer,enthalpy above the lowest of these (kcal/mol)
Fc1ccc([C@@H]2O[C@@H]2c2ccc(Cl)cc2)cc1,1.6
Fc1ccc([C@@H]2O[C@H]2c2ccc(Cl)cc2)cc1,0.0